Calculated positions (bohr) and forces (hartree/bohr, ±0.00018), a distorted molecule. Atoms in the order of the SMILES, hydrogens last

# COc1ccc([N+](=O)[O-])cc1

Energy above the relaxed shape: 0.0128 hartree

18
positions, forces
C -1.580 -2.380 -5.251 0.0001 0.0001 -0.0004
O -0.093 -3.114 -3.146 0.0000 0.0004 0.0003
C 0.093 -1.461 -1.212 0.0004 -0.0010 -0.0001
C -1.074 0.901 -1.159 -0.0006 0.0005 -0.0003
C -0.755 2.458 0.931 -0.0004 0.0017 0.0006
C 0.722 1.640 2.926 0.0044 0.0005 0.0087
N 1.057 3.289 5.114 0.0398 -0.0189 0.0545
O -0.020 5.334 5.098 0.0106 -0.0134 0.0064
O 2.534 2.451 7.008 -0.0550 0.0316 -0.0700
C 1.897 -0.710 2.901 0.0011 -0.0019 0.0001
C 1.577 -2.258 0.828 -0.0002 0.0004 0.0000
H -1.482 -3.937 -6.578 0.0001 -0.0001 0.0000
H -3.540 -2.067 -4.698 -0.0003 0.0001 0.0001
H -0.827 -0.675 -6.130 0.0000 -0.0001 0.0000
H -2.225 1.545 -2.712 0.0002 0.0000 0.0003
H -1.637 4.294 1.022 -0.0001 -0.0003 -0.0004
H 3.033 -1.284 4.491 -0.0001 0.0005 0.0002
H 2.456 -4.097 0.737 0.0000 0.0000 0.0000